Computed positions (Å), a relaxed molecule. Atoms in the order of the SMILES, hydrogens last

CCC(=O)O[C@@H](C)CCOC

Bonds of each atom but hydrogen, with their lengths:
C1: C2 1.516, H12 1.089, H13 1.088, H14 1.089
C2: C1 1.516, C3 1.508, H15 1.090, H16 1.091
C3: C2 1.508, O4 1.204, O5 1.344
O4: C3 1.204
O5: C3 1.344, C6 1.448
C6: O5 1.448, C7 1.513, C8 1.516, H17 1.088
C7: C6 1.513, H18 1.087, H19 1.090, H20 1.090
C8: C6 1.516, C9 1.511, H21 1.092, H22 1.091
C9: C8 1.511, O10 1.410, H23 1.097, H24 1.097
O10: C9 1.410, C11 1.407
C11: O10 1.407, H25 1.095, H26 1.094, H27 1.086

Double bond: C3=O4

C6 [C@@H]: H17, C7, C8 clockwise seen from O5

atom,x (Å),y (Å),z (Å)
C1,1.425,-2.417,2.841
C2,0.314,-1.996,1.899
C3,0.832,-1.261,0.689
O4,1.992,-1.035,0.458
O5,-0.182,-0.884,-0.109
C6,0.177,-0.172,-1.318
C7,0.614,-1.161,-2.376
C8,-1.062,0.604,-1.719
C9,-1.461,1.652,-0.706
O10,-0.429,2.610,-0.626
C11,-0.715,3.600,0.332
H12,1.972,-1.550,3.208
H13,1.017,-2.955,3.694
H14,2.140,-3.062,2.333
H15,-0.251,-2.855,1.537
H16,-0.410,-1.347,2.393
H17,0.987,0.512,-1.073
H18,1.491,-1.711,-2.045
H19,-0.191,-1.863,-2.591
H20,0.866,-0.632,-3.295
H21,-1.889,-0.095,-1.864
H22,-0.867,1.091,-2.676
H23,-2.398,2.136,-1.007
H24,-1.622,1.191,0.276
H25,-0.816,3.165,1.332
H26,-1.641,4.129,0.088
H27,0.111,4.305,0.330